Calculated reaction enthalpies from bond strengths (isolated molecules, 298.15 K, bond dissociation enthalpies in kJ/mol, machine-learned potential, ±2 kJ/mol)

CC(=O)C(C)CC1CC1 + Cl -> ClC1CC1 + CC(=O)C(C)C; broken C-C in CC(=O)C(C)CC1CC1 417.2, Cl-H in Cl 431.1; formed C-Cl in ClC1CC1 383.8, C-H in CC(=O)C(C)C 427.4; ΔH 848.3 - 811.2 = 37.1 kJ/mol

CC(=O)C(C)CS + CCl -> CCS + CC(=O)C(C)Cl; broken C-C in CC(=O)C(C)CS 312.5, C-Cl in CCl 349.7; formed C-C in CCS 350.0, C-Cl in CC(=O)C(C)Cl 311.0; ΔH 662.2 - 661.0 = 1.2 kJ/mol

CC(=O)CC(C)C(C)(C)C + C -> CC(C)C(C)(C)C + CC(C)=O; broken C-C in CC(=O)CC(C)C(C)(C)C 339.4, C-H in C 438.0; formed C-C in CC(C)C(C)(C)C 362.4, C-H in CC(C)=O 403.2; ΔH 777.4 - 765.6 = 11.8 kJ/mol